Proton affinities, calculated (gas phase, 298.15 K, ±2 kJ/mol):

COC(=N)CCCO

ion formed	atom	proton affinity (kJ/mol)
COC(=[NH2+])CCCO	N	979
C[OH+]C(=N)CCCO	O	860

CS(=O)(=O)CC(Br)CC=O

ion formed	atom	proton affinity (kJ/mol)
CS(=O)(=O)CC(Br)CC=[OH+]	O	846
CS(=O)(=[OH+])CC(Br)CC=O	O	843

C1CC2CCC2N1

ion formed	atom	proton affinity (kJ/mol)
C1CC2CCC2[NH2+]1	N	955

C=CCC=CP(=O)(OC)OC

ion formed	atom	proton affinity (kJ/mol)
C=CCC=CP(=[OH+])(OC)OC	O	909
C=CCC=CP(=O)(OC)[OH+]C	O	794

CC(=O)c1cccc(C(=O)OCC#N)c1

ion formed	atom	proton affinity (kJ/mol)
CC(=[OH+])c1cccc(C(=O)OCC#N)c1	O	837
CC(=O)c1cccc(C(=[OH+])OCC#N)c1	O	804

FC(F)(F)C(c1ccccc1)C1CO1

ion formed	atom	proton affinity (kJ/mol)
FC(F)(F)C(c1ccccc1)C1C[OH+]1	O	803

COc1cccc(C=CCBr)c1

ion formed	atom	proton affinity (kJ/mol)
C[OH+]c1cccc(C=CCBr)c1	O	783

CSc1cnc(SC)cn1

ion formed	atom	proton affinity (kJ/mol)
CSc1c[nH+]c(SC)cn1	N	905
CSc1cnc([SH+]C)cn1	S	832

O=[N+]([O-])c1coc(Cl)n1

ion formed	atom	proton affinity (kJ/mol)
O=[N+]([O-])c1coc(Cl)[nH+]1	N	802

CS(=O)(=O)C1CCCC(c2ccccc2)N1

ion formed	atom	proton affinity (kJ/mol)
CS(=O)(=O)C1CCCC(c2ccccc2)[NH2+]1	N	934